## Heats of reaction (calculated, gas phase, 298.15 K, ±3 kJ/mol)

reaction: type, reaction enthalpy (kJ/mol)
N#CC1C=CC2=CC=CC21 + BrBr (bromine) = N#CC1C2C=CC=C2C(Br)C1Br: addition of bromine to the C=C bond, -103
N#CCC1C=CC2=CC=CC21 + O (water) = N#CCC1CC(O)C2=CC=CC21: addition of water to the C=C bond, -31
NC(=O)C1C=CC2=CC=CC21 + [H][H] (hydrogen) = NC(=O)C1C=CC2CC=CC21: hydrogenation of the C=C bond, -124